Geometry and vibrations, calculated (isolated molecules, Å, at the energy minimum):

**Nc1ccc(/C=C/C=N/C=O)cc1, C10H10N2O**

Harmonic vibrations (cm^-1): 40, 46, 67, 107, 144, 189, 255, 260, 288, 317, 362, 401, 404, 423, 515, 517, 558, 576, 652, 729, 762, 807, 826, 836, 868, 878, 956, 974, 986, 1016, 1030, 1047, 1075, 1088, 1147, 1196, 1202, 1241, 1286, 1320, 1330, 1343, 1362, 1388, 1414, 1474, 1558, 1622, 1638, 1656, 1666, 1678, 1741, 3026, 3060, 3138, 3171, 3175, 3188, 3191, 3200, 3579, 3686
Zero-point energy: 477 kJ/mol
Entropy at 298.15 K (vibrations below 60 cm^-1 counted as 60): 459.0 J/(mol K)
Rotational constants (GHz): 3.984, 0.241, 0.229

23
C10H10N2O
H 1.709 0.700 4.826
C -0.066 0.393 0.448
H 1.335 -1.238 0.619
H 0.687 2.022 4.833
H -1.332 0.740 -1.261
H -1.338 2.109 0.637
H 2.106 -0.635 2.857
H -1.236 -3.076 -5.391
C -0.582 1.504 1.122
C -0.994 -2.066 -5.038
C -0.559 0.077 -0.882
H -1.513 -0.387 -3.297
C 0.911 -0.370 1.104
C -0.748 -1.104 -2.988
C 1.348 -0.035 2.371
O -1.180 -1.086 -5.719
C 0.821 1.080 3.037
N 1.302 1.445 4.286
C -0.162 -0.931 -1.684
H 0.603 -1.639 -1.395
N -0.400 -2.065 -3.767
C -0.150 1.848 2.392
H -0.563 2.716 2.889

**Nc1ccc(/C=C\C=N\C=O)cc1, C10H10N2O**

Harmonic vibrations (cm^-1): 38, 52, 74, 130, 141, 194, 243, 272, 310, 329, 386, 390, 421, 465, 480, 528, 580, 640, 680, 720, 754, 775, 810, 834, 852, 862, 963, 981, 996, 1016, 1031, 1050, 1076, 1092, 1133, 1149, 1202, 1220, 1258, 1318, 1338, 1358, 1365, 1403, 1448, 1471, 1557, 1618, 1637, 1654, 1662, 1676, 1739, 3027, 3091, 3149, 3171, 3178, 3187, 3193, 3198, 3577, 3682
Zero-point energy: 477 kJ/mol
Entropy at 298.15 K (vibrations below 60 cm^-1 counted as 60): 455.2 J/(mol K)
Rotational constants (GHz): 1.535, 0.389, 0.320

23
C10H10N2O
N -0.692 3.102 2.560
H 2.764 1.264 0.235
C -0.532 0.666 -0.204
H 2.340 0.064 -1.893
H -0.063 3.327 3.312
C 1.433 -0.317 -1.437
C -1.680 -3.900 -1.224
C 0.984 -1.511 -1.876
C -0.121 -2.243 -1.297
H -2.110 1.580 0.916
H -1.223 0.138 -0.847
C -1.039 1.492 0.786
H -1.626 -4.995 -1.213
H -0.533 -1.898 -0.349
C 0.847 0.543 -0.409
C -0.182 2.231 1.606
H 1.493 -2.002 -2.694
N -0.578 -3.306 -1.855
O -2.631 -3.298 -0.785
C 1.196 2.140 1.388
C 1.694 1.319 0.391
H -1.614 2.878 2.892
H 1.873 2.724 1.998

**Nc1ccc(/C=C\C=N\CO)cc1, C10H12N2O**

Harmonic vibrations (cm^-1): 33, 39, 83, 99, 156, 183, 202, 266, 282, 297, 319, 388, 418, 444, 467, 485, 526, 581, 602, 646, 686, 729, 778, 801, 833, 844, 865, 961, 975, 989, 1005, 1032, 1037, 1071, 1091, 1113, 1121, 1147, 1200, 1215, 1245, 1261, 1313, 1334, 1357, 1362, 1369, 1435, 1446, 1469, 1527, 1556, 1620, 1651, 1657, 1673, 1692, 3004, 3049, 3051, 3148, 3170, 3173, 3186, 3188, 3195, 3572, 3676, 3826
Zero-point energy: 540 kJ/mol
Entropy at 298.15 K (vibrations below 60 cm^-1 counted as 60): 466.2 J/(mol K)
Rotational constants (GHz): 1.602, 0.332, 0.286

25
C10H12N2O
O 3.387 -2.923 2.226
H 3.353 -3.428 0.221
H -2.684 0.278 -1.955
H 2.992 -3.734 2.556
H 0.042 0.420 1.338
H -0.240 4.760 -0.305
C -1.982 0.821 -1.336
C -0.439 0.891 0.492
C -1.752 2.163 -1.591
H 1.160 -1.116 0.056
H -2.612 -1.584 -0.245
C -0.711 -2.228 0.296
C 2.886 -2.733 0.925
C -1.314 0.148 -0.307
C -0.858 2.891 -0.801
C -0.211 2.237 0.250
N -0.582 4.226 -1.086
H 3.146 -1.708 0.644
H 0.466 2.791 0.888
C -1.585 -1.275 -0.081
N 1.462 -2.979 0.899
H -1.314 4.711 -1.577
H -1.068 -3.233 0.477
C 0.727 -2.051 0.421
H -2.269 2.656 -2.404